Geometry (computed, gas phase, Å, at the energy minimum)

CC(=O)[C@]1(O)CC[C@H]2CN[C@@](O)(S(N)(=O)=O)C[C@@H]21, C10H18N2O5S:

36
C10H18N2O5S
H -0.230 1.672 1.165
O -1.474 -0.993 3.255
H 0.392 -0.016 -2.564
N 1.930 0.577 -1.189
C -1.465 -0.992 0.889
H -1.202 3.989 -0.519
H 1.224 -1.594 2.163
C 0.351 -2.212 2.371
O -2.650 -0.266 1.107
S 0.477 2.818 -1.365
O 2.263 2.257 0.400
H -0.336 -3.144 -1.467
H -1.270 -1.780 -2.069
C -0.895 -1.375 2.258
C 1.306 1.539 -0.322
C -1.717 -2.252 0.005
H 1.022 0.464 1.439
H 0.357 -3.036 1.662
C 0.319 -1.170 -0.761
H -1.575 -3.172 0.572
C 0.362 0.896 0.684
H -2.759 -2.223 -0.304
H 1.045 -1.653 -0.102
H 0.423 -2.590 3.387
H 2.519 1.050 -1.863
O -0.575 2.228 -2.136
H -1.165 0.332 -0.689
H 2.819 2.728 -0.233
C -0.747 -2.172 -1.195
C -0.499 -0.161 0.026
H 0.298 4.691 -0.156
C 1.091 -0.443 -1.838
H -2.756 -0.218 2.068
O 1.574 3.487 -2.012
H 1.767 -1.115 -2.365
N -0.227 3.844 -0.304

Rotational constants (GHz): 0.691, 0.270, 0.257

CC#C/C(CBr)=N\O, C5H6BrNO:

14
C5H6BrNO
C -2.121 0.657 1.846
H 2.494 -0.392 0.610
H -3.019 0.978 1.323
H -0.114 0.886 -3.377
N 0.896 0.097 -2.047
O -0.266 0.745 -2.439
H -2.358 -0.230 2.431
C -0.177 0.127 0.104
C 0.887 -0.182 -0.791
Br 1.691 -2.700 0.250
C 2.105 -0.871 -0.282
H 2.856 -0.932 -1.060
C -1.053 0.369 0.899
H -1.820 1.448 2.531

Rotational constants (GHz): 1.624, 0.790, 0.565